**Electron affinities of radicals (computed, isolated molecules, 298.15 K, from a machine-learned potential, ±2 kJ/mol)**

{"radical": "Cc1ccc(C(C)([O])C#N)cc1", "anion": "Cc1ccc(C(C)([O-])C#N)cc1", "electron_affinity_kj_per_mol": 296}
{"radical": "Cc1ccc(C([O])(C#N)CC(C)(C)C)cc1", "anion": "Cc1ccc(C([O-])(C#N)CC(C)(C)C)cc1", "electron_affinity_kj_per_mol": 304}
{"radical": "N#CC([O])(C#N)CCCl", "anion": "N#CC([O-])(C#N)CCCl", "electron_affinity_kj_per_mol": 403}